Enthalpies of isomers of C17H18N2O4S, computed (isolated molecules, 298.15 K, ±1 kcal/mol)

{"isomer": "CSc1c(C(C)=O)cc(O[C@@H](C)C(N)=O)c2c(C(N)=O)cccc12", "enthalpy_above_the_lowest_of_these_kcal_per_mol": 0.0}
{"isomer": "C=C(C(C)=O)[C@@]1(C#N)C[C@H]2Cc3cccnc3O[C@H]2[C@@H]1S(C)(=O)=O", "enthalpy_above_the_lowest_of_these_kcal_per_mol": 52.1}
{"isomer": "O=C(NCc1cccs1)O[C@@H]1CCCc2c(/C=N/O)cccc2O1", "enthalpy_above_the_lowest_of_these_kcal_per_mol": 58.9}